Enthalpies of isomers, computed (isolated molecules, 298.15 K)

C10H11F (±0.9 kJ/mol)

isomer,enthalpy above the lowest of these (kJ/mol)
CC/C=C\c1cccc(F)c1,8.7
CC/C=C/c1cccc(F)c1,0.0

C14H14N2 (±1.1 kJ/mol)

isomer,enthalpy above the lowest of these (kJ/mol)
C(=N/CCc1ccccc1)/c1ccncc1,20.5
C(=N\CCc1ccccc1)/c1ccncc1,0.0

C7H9NO2 (±0.8 kJ/mol)

isomer,enthalpy above the lowest of these (kJ/mol)
COC/C=C\C(=O)CC#N,4.2
COC/C=C/C(=O)CC#N,0.0

C16H28N4O3 (±1.4 kJ/mol)

isomer,enthalpy above the lowest of these (kJ/mol)
CO[C@H]1ON[C@@H]2C[C@H](C(=O)N3CNC[C@H]4CCCNC[C@@H]43)C[C@@H]12,0.0
CO[C@H]1ON[C@H]2C[C@@H](C(=O)N3CNC[C@H]4CCCNC[C@@H]43)C[C@H]12,10.5
CO[C@H]1ON[C@H]2C[C@H](C(=O)N3CNC[C@H]4CCCNC[C@@H]43)C[C@H]12,11.7
CO[C@H]1ON[C@H]2C[C@@H](C(=O)N3CNC[C@H]4CCCNC[C@H]43)C[C@H]12,5.0

C12H16BrF2N3 (±1.2 kJ/mol)

isomer,enthalpy above the lowest of these (kJ/mol)
F[C@H]1CC[C@](F)(CNCCc2ccnc(Br)n2)C1,3.3
F[C@H]1CC[C@@](F)(CNCCc2ccnc(Br)n2)C1,0.0

C12H23FN2O4S (±1.3 kJ/mol)

isomer,enthalpy above the lowest of these (kJ/mol)
CO[C@H]1CCN[C@]2([C@@H](O)F)CCCC[C@@H]2[C@@H]1S(N)(=O)=O,0.0
CO[C@H]1CCN[C@]2([C@@H](O)F)CCCC[C@H]2[C@H]1S(N)(=O)=O,50.3
CO[C@H]1CCN[C@]2([C@H](O)F)CCCC[C@@H]2[C@@H]1S(N)(=O)=O,36.4
CO[C@H]1CCN[C@]2([C@H](O)F)CCCC[C@H]2[C@@H]1S(N)(=O)=O,29.7

C7H11N5O4S2 (±1.2 kJ/mol)

isomer,enthalpy above the lowest of these (kJ/mol)
C[C@H]1SC[C@H](NS(=O)(=O)c2nnn[nH]2)[C@H]1C(=O)O,9.7
C[C@H]1SC[C@@H](NS(=O)(=O)c2nnn[nH]2)[C@@H]1C(=O)O,1.3
C[C@H]1SC[C@@H](NS(=O)(=O)c2nnn[nH]2)[C@H]1C(=O)O,7.1
C[C@H]1SC[C@H](NS(=O)(=O)c2nnn[nH]2)[C@@H]1C(=O)O,0.0

C10H11FN2O3S (±3 kJ/mol)

isomer,enthalpy above the lowest of these (kJ/mol)
NNCSc1c(F)cccc1C(=O)CC(=O)O,42.3
NN[C@H](F)Sc1cccc(C(=O)CC(=O)O)c1,0.0
CO[C@]1(/C(F)=N/O)C[C@@H](C(C)=O)c2nscc21,188.2